Conformers, computed (isolated molecules, atoms numbered as in the SMILES, hydrogens last, from a machine-learned potential, ±0.4 kJ/mol):

**CC(=O)N[C@]1(O)CN(C(C)C)C[C@H]2C[C@@H](CCO)[C@@]21[N+](=O)[O-]**

{"conformer": "1", "shape": "C1-C2-N4-C5 176°; C2-N4-C5-O6 -56°; N4-C5-O6-H27 82°; C7-N8-C9-C10 70°; C14-C15-C16-C17 -97°; hydrogen bond O6-H···O21 2.07 Å; hydrogen bond O18-H···O3 2.08 Å", "energy_above_the_lowest_kj_per_mol": 0.00}
{"conformer": "2", "shape": "C1-C2-N4-C5 178°; C2-N4-C5-O6 170°; N4-C5-O6-H27 106°; C7-N8-C9-C10 -54°; C14-C15-C16-C17 -178°; hydrogen bond O6-H···O22 1.75 Å", "energy_above_the_lowest_kj_per_mol": 7.89}
{"conformer": "3", "shape": "C1-C2-N4-C5 -178°; C2-N4-C5-O6 169°; N4-C5-O6-H27 109°; C7-N8-C9-C10 170°; C14-C15-C16-C17 180°; hydrogen bond O6-H···O21 1.74 Å", "energy_above_the_lowest_kj_per_mol": 9.33}
{"conformer": "4", "shape": "C1-C2-N4-C5 -171°; C2-N4-C5-O6 56°; N4-C5-O6-H27 -63°; C7-N8-C9-C10 65°; C14-C15-C16-C17 176°; hydrogen bond N4-H···O18 2.08 Å; hydrogen bond O6-H···O3 2.17 Å", "energy_above_the_lowest_kj_per_mol": 15.69}
{"conformer": "5", "shape": "C1-C2-N4-C5 -171°; C2-N4-C5-O6 165°; N4-C5-O6-H27 113°; C7-N8-C9-C10 -170°; C14-C15-C16-C17 -178°; hydrogen bond O6-H···O22 1.73 Å", "energy_above_the_lowest_kj_per_mol": 20.92}

**CC(=O)N[C@]1(O[C@H](C)CN)CO[C@H](Cl)[C@]1(Cl)OC(=O)c1nnon1**

{"conformer": "1", "shape": "C1-C2-N4-C5 -175°; C2-N4-C5-O6 69°; N4-C5-O6-C7 53°; C5-O6-C7-C8 -92°; O6-C7-C9-N10 -169°", "energy_above_the_lowest_kj_per_mol": 0.00}
{"conformer": "2", "shape": "C1-C2-N4-C5 177°; C2-N4-C5-O6 91°; N4-C5-O6-C7 -67°; C5-O6-C7-C8 -129°; O6-C7-C9-N10 60°", "energy_above_the_lowest_kj_per_mol": 0.71}
{"conformer": "3", "shape": "C1-C2-N4-C5 -178°; C2-N4-C5-O6 95°; N4-C5-O6-C7 -45°; C5-O6-C7-C8 -82°; O6-C7-C9-N10 -60°; hydrogen bond N4-H···O19 2.13 Å", "energy_above_the_lowest_kj_per_mol": 9.31}
{"conformer": "4", "shape": "C1-C2-N4-C5 -175°; C2-N4-C5-O6 104°; N4-C5-O6-C7 -94°; C5-O6-C7-C8 180°; O6-C7-C9-N10 58°", "energy_above_the_lowest_kj_per_mol": 15.13}
{"conformer": "5", "shape": "C1-C2-N4-C5 165°; C2-N4-C5-O6 171°; N4-C5-O6-C7 -66°; C5-O6-C7-C8 -117°; O6-C7-C9-N10 55°", "energy_above_the_lowest_kj_per_mol": 17.36}

**CC(=O)N[C@]1(O[C@H](C)CN)CO[C@@H](Cl)[C@]1(Cl)OC(=O)c1nnon1**

{"conformer": "1", "shape": "C1-C2-N4-C5 -174°; C2-N4-C5-O6 95°; N4-C5-O6-C7 -67°; C5-O6-C7-C8 -128°; O6-C7-C9-N10 -175°", "energy_above_the_lowest_kj_per_mol": 0.00}
{"conformer": "2", "shape": "C1-C2-N4-C5 172°; C2-N4-C5-O6 165°; N4-C5-O6-C7 -71°; C5-O6-C7-C8 -108°; O6-C7-C9-N10 56°", "energy_above_the_lowest_kj_per_mol": 7.53}
{"conformer": "3", "shape": "C1-C2-N4-C5 -177°; C2-N4-C5-O6 -46°; N4-C5-O6-C7 -56°; C5-O6-C7-C8 -95°; O6-C7-C9-N10 57°", "energy_above_the_lowest_kj_per_mol": 13.67}
{"conformer": "4", "shape": "C1-C2-N4-C5 175°; C2-N4-C5-O6 176°; N4-C5-O6-C7 -66°; C5-O6-C7-C8 -125°; O6-C7-C9-N10 51°", "energy_above_the_lowest_kj_per_mol": 16.27}
{"conformer": "5", "shape": "C1-C2-N4-C5 168°; C2-N4-C5-O6 169°; N4-C5-O6-C7 -73°; C5-O6-C7-C8 -109°; O6-C7-C9-N10 60°", "energy_above_the_lowest_kj_per_mol": 18.78}

**CC(=O)N[C@]1(O[C@H](C)CN)CO[C@@H](Cl)[C@@]1(Cl)OC(=O)c1nnon1**

{"conformer": "1", "shape": "C1-C2-N4-C5 -173°; C2-N4-C5-O6 87°; N4-C5-O6-C7 -67°; C5-O6-C7-C8 -137°; O6-C7-C9-N10 52°; hydrogen bond N4-H···O19 2.12 Å", "energy_above_the_lowest_kj_per_mol": 0.00}
{"conformer": "2", "shape": "C1-C2-N4-C5 -172°; C2-N4-C5-O6 85°; N4-C5-O6-C7 -68°; C5-O6-C7-C8 -136°; O6-C7-C9-N10 -167°; hydrogen bond N4-H···O19 2.06 Å", "energy_above_the_lowest_kj_per_mol": 3.90}
{"conformer": "3", "shape": "C1-C2-N4-C5 -175°; C2-N4-C5-O6 74°; N4-C5-O6-C7 42°; C5-O6-C7-C8 -111°; O6-C7-C9-N10 -162°; hydrogen bond N4-H···O19 2.05 Å", "energy_above_the_lowest_kj_per_mol": 9.12}
{"conformer": "4", "shape": "C1-C2-N4-C5 -179°; C2-N4-C5-O6 112°; N4-C5-O6-C7 -100°; C5-O6-C7-C8 -172°; O6-C7-C9-N10 -179°", "energy_above_the_lowest_kj_per_mol": 20.29}
{"conformer": "5", "shape": "C1-C2-N4-C5 -179°; C2-N4-C5-O6 -85°; N4-C5-O6-C7 51°; C5-O6-C7-C8 -101°; O6-C7-C9-N10 57°", "energy_above_the_lowest_kj_per_mol": 22.91}